## Enthalpies of isomers of C12H13N3O2S2 (calculated, gas phase, 298.15 K, ±1.2 kJ/mol)

isomer: enthalpy above the lowest of these (kJ/mol)
CNc1nc(/C=N\c2cccc(S(C)(=O)=O)c2)cs1: 5.0
CNc1nc(/C=N/c2cccc(S(C)(=O)=O)c2)cs1: 0.0